## Bond lengths and angles, computed (isolated molecules, atoms numbered as in the SMILES, hydrogens last)

### O=C(CCl)SCCl

| bond | length (Å) |
| --- | --- |
| O1=C2 | 1.197 |
| C2-C3 | 1.516 |
| C3-Cl4 | 1.761 |
| C2-S5 | 1.790 |
| S5-C6 | 1.788 |
| C6-Cl7 | 1.777 |

| angle | value (degrees) |
| --- | --- |
| O1-C2-C3 | 125.5 |
| O1-C2-S5 | 123.7 |
| C3-C2-S5 | 110.8 |
| C2-C3-Cl4 | 112.3 |
| C2-S5-C6 | 97.9 |
| S5-C6-Cl7 | 113.4 |

### O=C(CCl)SCc1ccccc1

| bond | length (Å) |
| --- | --- |
| O1=C2 | 1.206 |
| C2-C3 | 1.516 |
| C3-Cl4 | 1.779 |
| C2-S5 | 1.762 |
| S5-C6 | 1.816 |
| C6-C7 | 1.500 |
| C7:C8 | 1.393 |
| C8:C9 | 1.391 |
| C9:C10 | 1.390 |
| C10:C11 | 1.392 |
| C11:C12 | 1.388 |
| C12:C7 | 1.395 |

| angle | value (degrees) |
| --- | --- |
| O1-C2-C3 | 122.4 |
| O1-C2-S5 | 124.6 |
| C3-C2-S5 | 113.0 |
| C2-C3-Cl4 | 108.9 |
| C2-S5-C6 | 99.4 |
| S5-C6-C7 | 112.8 |
| C6-C7-C8 | 120.5 |
| C6-C7-C12 | 120.2 |
| C8-C7-C12 | 119.2 |
| C7-C8-C9 | 120.2 |
| C8-C9-C10 | 120.2 |
| C9-C10-C11 | 119.8 |
| C10-C11-C12 | 120.0 |
| C11-C12-C7 | 120.5 |

### O=C(CCl)SCc1ccncc1

| bond | length (Å) |
| --- | --- |
| O1=C2 | 1.200 |
| C2-C3 | 1.517 |
| C3-Cl4 | 1.763 |
| C2-S5 | 1.775 |
| S5-C6 | 1.814 |
| C6-C7 | 1.499 |
| C7:C8 | 1.390 |
| C8:C9 | 1.391 |
| C9:N10 | 1.334 |
| N10:C11 | 1.337 |
| C11:C12 | 1.387 |
| C12:C7 | 1.393 |

| angle | value (degrees) |
| --- | --- |
| O1-C2-C3 | 124.9 |
| O1-C2-S5 | 124.1 |
| C3-C2-S5 | 111.0 |
| C2-C3-Cl4 | 112.2 |
| C2-S5-C6 | 98.9 |
| S5-C6-C7 | 112.6 |
| C6-C7-C8 | 121.2 |
| C6-C7-C12 | 121.1 |
| C8-C7-C12 | 117.7 |
| C7-C8-C9 | 118.8 |
| C8-C9-N10 | 124.0 |
| C9-N10-C11 | 116.7 |
| N10-C11-C12 | 123.8 |
| C11-C12-C7 | 119.1 |

### O=C(CF)SC[SiH3]

| bond | length (Å) |
| --- | --- |
| O1=C2 | 1.207 |
| C2-C3 | 1.513 |
| C3-F4 | 1.375 |
| C2-S5 | 1.760 |
| S5-C6 | 1.807 |
| C6-Si7 | 1.879 |

| angle | value (degrees) |
| --- | --- |
| O1-C2-C3 | 120.5 |
| O1-C2-S5 | 124.7 |
| C3-C2-S5 | 114.9 |
| C2-C3-F4 | 111.7 |
| C2-S5-C6 | 97.6 |
| S5-C6-Si7 | 110.8 |

### O=C(CO)SCB(O)O

| bond | length (Å) |
| --- | --- |
| O1=C2 | 1.207 |
| C2-C3 | 1.525 |
| C3-O4 | 1.414 |
| C2-S5 | 1.774 |
| S5-C6 | 1.814 |
| C6-B7 | 1.582 |
| B7-O8 | 1.358 |
| B7-O9 | 1.360 |

| angle | value (degrees) |
| --- | --- |
| O1-C2-C3 | 121.7 |
| O1-C2-S5 | 118.7 |
| C3-C2-S5 | 119.5 |
| C2-C3-O4 | 111.7 |
| C2-S5-C6 | 104.9 |
| S5-C6-B7 | 114.4 |
| C6-B7-O8 | 117.5 |
| C6-B7-O9 | 123.1 |
| O8-B7-O9 | 119.4 |